Conformers (calculated, gas phase, atoms numbered as in the SMILES, hydrogens last, machine-learned potential, ±0.1 kcal/mol)

**CS(=O)(=O)[C@@H]1C[C@@H](/C=N/O)CS1**

conformer,shape,energy above the lowest (kcal/mol)
1,C1-S2-C5-C6 172°; C6-C7-C8-N9 120°; C8-N9-O10-H21 -179°,0.00
2,C1-S2-C5-C6 174°; C6-C7-C8-N9 1°; C8-N9-O10-H21 178°,0.18
3,C1-S2-C5-C6 174°; C6-C7-C8-N9 -123°; C8-N9-O10-H21 -180°,0.36
4,C1-S2-C5-C6 175°; C6-C7-C8-N9 -5°; C8-N9-O10-H21 -180°,0.40
5,C1-S2-C5-C6 62°; C6-C7-C8-N9 -122°; C8-N9-O10-H21 -179°,1.72

**CS(=O)(=O)[C@@H]1C[C@@H](/C=N\O)CS1**

conformer,shape,energy above the lowest (kcal/mol)
1,C1-S2-C5-C6 178°; C6-C7-C8-N9 -73°; C8-N9-O10-H21 -178°,0.00
2,C1-S2-C5-C6 172°; C6-C7-C8-N9 -166°; C8-N9-O10-H21 177°,0.03
3,C1-S2-C5-C6 174°; C6-C7-C8-N9 -78°; C8-N9-O10-H21 -178°,0.36
4,C1-S2-C5-C6 175°; C6-C7-C8-N9 62°; C8-N9-O10-H21 180°,0.81
5,C1-S2-C5-C6 58°; C6-C7-C8-N9 -83°; C8-N9-O10-H21 -179°,1.04

**CS(=O)(=O)[C@@H]1C[C@H](/C=N/O)CS1**

conformer,shape,energy above the lowest (kcal/mol)
1,C1-S2-C5-C6 177°; C6-C7-C8-N9 122°; C8-N9-O10-H21 180°,0.00
2,C1-S2-C5-C6 177°; C6-C7-C8-N9 1°; C8-N9-O10-H21 179°,1.00
3,C1-S2-C5-C6 176°; C6-C7-C8-N9 -125°; C8-N9-O10-H21 -179°,1.08
4,C1-S2-C5-C6 68°; C6-C7-C8-N9 -121°; C8-N9-O10-H21 179°,1.82
5,C1-S2-C5-C6 174°; C6-C7-C8-N9 120°; C8-N9-O10-H21 179°,2.26

**CS(=O)(=O)[C@@H]1C[C@H](/C=N\O)CS1**

conformer,shape,energy above the lowest (kcal/mol)
1,C1-S2-C5-C6 177°; C6-C7-C8-N9 156°; C8-N9-O10-H21 -178°,0.00
2,C1-S2-C5-C6 178°; C6-C7-C8-N9 79°; C8-N9-O10-H21 179°,0.30
3,C1-S2-C5-C6 172°; C6-C7-C8-N9 165°; C8-N9-O10-H21 -177°,1.48
4,C1-S2-C5-C6 177°; C6-C7-C8-N9 81°; C8-N9-O10-H21 -180°,1.95
5,C1-S2-C5-C6 62°; C6-C7-C8-N9 73°; C8-N9-O10-H21 178°,1.96